Isomers, calculated (isolated molecules, 298.15 K, from a machine-learned potential, ±0.3 kcal/mol)

C17H21N3O3S

| isomer | relative enthalpy (kcal/mol) |
| --- | --- |
| CCc1ccc(/N=C\c2ccc([C@H](N)C(=O)OC(C)C)o2)c(S)n1 | 1.0 |
| CCc1ccc(/N=C/c2ccc([C@H](N)C(=O)OC(C)C)o2)c(S)n1 | 0.0 |

C8H14OS

| isomer | relative enthalpy (kcal/mol) |
| --- | --- |
| C=CO[C@H](/C=C/SC)CC | 1.4 |
| C=CO[C@H](/C=C\SC)CC | 0.0 |

C14H28F3N3OS

| isomer | relative enthalpy (kcal/mol) |
| --- | --- |
| CCN(CN(C)C)[C@H]1C[C@H](OC(F)(F)F)[C@H](C)SCC[C@H]1N | 1.9 |
| CCN(CN(C)C)[C@H]1C[C@H](OC(F)(F)F)[C@@H](C)SCC[C@H]1N | 2.5 |
| CCN(CN(C)C)[C@H]1C[C@@H](OC(F)(F)F)[C@H](C)SCC[C@H]1N | 0.0 |
| CCN(CN(C)C)[C@H]1C[C@H](OC(F)(F)F)[C@@H](C)SCC[C@@H]1N | 2.9 |

C12H13NO

| isomer | relative enthalpy (kcal/mol) |
| --- | --- |
| CO[C@H]1CC[C@H]1c1ccc(C#N)cc1 | 2.2 |
| CO[C@H]1CC[C@@H]1c1ccc(C#N)cc1 | 0.0 |

C15H14FNO

| isomer | relative enthalpy (kcal/mol) |
| --- | --- |
| C/N=C(/Cc1ccc(F)cc1)Oc1ccccc1 | 0.0 |
| C/N=C(\Cc1ccc(F)cc1)Oc1ccccc1 | 1.2 |

C9H16N4O2S

| isomer | relative enthalpy (kcal/mol) |
| --- | --- |
| N[C@H]1CCC[C@@H](S(=O)(=O)c2nc[nH]n2)CC1 | 0.5 |
| N[C@H]1CCC[C@H](S(=O)(=O)c2nc[nH]n2)CC1 | 0.0 |

C9H14O3S

| isomer | relative enthalpy (kcal/mol) |
| --- | --- |
| C=C[C@H](OC/C=C/[C@H]1CO1)[S@@](C)=O | 0.0 |
| C=C[C@H](OC/C=C/[C@H]1CO1)[S@](C)=O | 1.3 |
| C=C[C@H](OC/C=C/[C@@H]1CO1)[S@@](C)=O | 0.5 |
| C=C[C@H](OC/C=C/[C@@H]1CO1)[S@](C)=O | 1.7 |

C12H24N4O2

| isomer | relative enthalpy (kcal/mol) |
| --- | --- |
| CN(C)[C@H]1CCN[C@H]1NC(=O)[C@H]1CNCC[C@H]1O | 0.0 |
| CN(C)[C@H]1CCN[C@@H]1NC(=O)[C@H]1CNCC[C@@H]1O | 5.1 |
| CN(C)[C@H]1CCN[C@H]1NC(=O)[C@H]1CNCC[C@@H]1O | 1.1 |